Heats of reaction (calculated, isolated molecules, 298.15 K, from a machine-learned potential, ±3 kJ/mol):

| reaction | type | ΔH (kJ/mol) |
| --- | --- | --- |
| C#CCC(=O)CC(C)(C)C + CN → C#CCC(CC(C)(C)C)=NC + O | imine formation with methylamine | 0.5 |
| C=CCC1CCC(c2cccs2)C1 + ClCl → C=CCC1CCC(c2sccc2Cl)C1 + Cl | chlorination of the aromatic ring | -119.7 |